**Effects of one substituent (calculated, isolated molecules, 298.15 K, machine-learned potential, ±0.5 kcal/mol)**

Bond dissociation enthalpy:

substituent	molecule	product	bond dissociation enthalpy (kcal/mol)
vinyl	C=CCC(O)CCl	[CH2]C=C + O[CH]CCl	71.6
phenyl	OC(CCl)Cc1ccccc1	O[CH]CCl + [CH2]c1ccccc1	74.7
ethynyl	C#CCC(O)CCl	C#C[CH2] + O[CH]CCl	75.3
dimethylamino	CN(C)CC(O)CCl	[CH2]N(C)C + O[CH]CCl	78.9
cyano	N#CCC(O)CCl	[CH2]C#N + O[CH]CCl	78.9
methylthio	CSCC(O)CCl	[CH2]SC + O[CH]CCl	78.9
formyl	O=CCC(O)CCl	[CH2]C=O + O[CH]CCl	79.8
amino	NCC(O)CCl	[CH2]N + O[CH]CCl	80.3
mercapto	OC(CS)CCl	O[CH]CCl + [CH2]S	80.3
acetyl	CC(=O)CC(O)CCl	[CH2]C(C)=O + O[CH]CCl	81.9
carboxy	O=C(O)CC(O)CCl	[CH2]C(=O)O + O[CH]CCl	82.3
acetamido	CC(=O)NCC(O)CCl	[CH2]NC(C)=O + O[CH]CCl	82.8
methoxy	COCC(O)CCl	[CH2]OC + O[CH]CCl	83.3
cyclopropyl	OC(CCl)CC1CC1	O[CH]CCl + [CH2]C1CC1	83.4
methoxycarbonyl	COC(=O)CC(O)CCl	[CH2]C(=O)OC + O[CH]CCl	83.6
hydroxy	OCC(O)CCl	[CH2]O + O[CH]CCl	84.3
chloro	OC(CCl)CCl	O[CH]CCl + [CH2]Cl	84.5
tert-butyl	CC(C)(C)CC(O)CCl	[CH2]C(C)(C)C + O[CH]CCl	84.9
carbamoyl	NC(=O)CC(O)CCl	[CH2]C(N)=O + O[CH]CCl	85.2
acetoxy	CC(=O)OCC(O)CCl	[CH2]OC(C)=O + O[CH]CCl	85.7
nitro	O=[N+]([O-])CC(O)CCl	[CH2][N+](=O)[O-] + O[CH]CCl	85.7
methyl	CCC(O)CCl	[CH2]C + O[CH]CCl	85.7
bromo	OC(CCl)CBr	O[CH]CCl + [CH2]Br	85.8
ethyl	CCCC(O)CCl	[CH2]CC + O[CH]CCl	86.0
isopropyl	CC(C)CC(O)CCl	[CH2]C(C)C + O[CH]CCl	86.1
H	CC(O)CCl	[CH3] + O[CH]CCl	86.7
fluoro	OC(CF)CCl	O[CH]CCl + [CH2]F	87.1
trifluoromethyl	OC(CCl)CC(F)(F)F	O[CH]CCl + [CH2]C(F)(F)F	87.3
benzyl	OC(CCl)CCc1ccccc1	O[CH]CCl + [CH2]Cc1ccccc1	87.4
hydroxymethyl	OCCC(O)CCl	[CH2]CO + O[CH]CCl	87.9
aminomethyl	NCCC(O)CCl	[CH2]CN + O[CH]CCl	88.8
methylsulfonyl	CS(=O)(=O)CC(O)CCl	[CH2]S(C)(=O)=O + O[CH]CCl	89.7

Deprotonation enthalpy:

substituent	molecule	product	deprotonation enthalpy (kcal/mol)
nitro	CC(=O)NCSC[N+](=O)[O-]	CC(=O)NCS[CH-][N+](=O)[O-]	334.5
formyl	CC(=O)NCSCC=O	CC(=O)NCS[CH-]C=O	337.0
acetyl	CC(=O)CSCNC(C)=O	CC(=O)[CH-]SCNC(C)=O	340.4
carboxy	CC(=O)NCSCC(=O)O	CC(=O)NCS[CH-]C(=O)O	342.0
methylsulfonyl	CC(=O)NCSCS(C)(=O)=O	CC(=O)NCS[CH-]S(C)(=O)=O	343.8
methoxycarbonyl	COC(=O)CSCNC(C)=O	COC(=O)[CH-]SCNC(C)=O	345.2
cyano	CC(=O)NCSCC#N	CC(=O)NCS[CH-]C#N	349.0
carbamoyl	CC(=O)NCSCC(N)=O	CC(=O)NCS[CH-]C(N)=O	349.1